**Computed bond lengths and angles of Cc1nc(F)cc([C@H](N)[C@@H]2[C@H](Br)CCCC[C@@H]2NO)n1 (isolated molecules, atoms numbered as in the SMILES, hydrogens last)**

{"bond": "C1-C2", "length_angstrom": 1.494}
{"bond": "C2:N3", "length_angstrom": 1.345}
{"bond": "N3:C4", "length_angstrom": 1.306}
{"bond": "C4-F5", "length_angstrom": 1.327}
{"bond": "C4:C6", "length_angstrom": 1.386}
{"bond": "C6:C7", "length_angstrom": 1.383}
{"bond": "C7-C8", "length_angstrom": 1.513}
{"bond": "C8-N9", "length_angstrom": 1.463}
{"bond": "C8-C10", "length_angstrom": 1.544}
{"bond": "C10-C11", "length_angstrom": 1.523}
{"bond": "C11-Br12", "length_angstrom": 1.981}
{"bond": "C11-C13", "length_angstrom": 1.523}
{"bond": "C13-C14", "length_angstrom": 1.525}
{"bond": "C14-C15", "length_angstrom": 1.531}
{"bond": "C15-C16", "length_angstrom": 1.536}
{"bond": "C16-C17", "length_angstrom": 1.533}
{"bond": "C17-N18", "length_angstrom": 1.463}
{"bond": "N18-O19", "length_angstrom": 1.436}
{"bond": "C7:N20", "length_angstrom": 1.345}
{"bond": "N20:C2", "length_angstrom": 1.329}
{"bond": "C17-C10", "length_angstrom": 1.538}

{"angle": "C1-C2-N3", "value_degrees": 116.6}
{"angle": "C1-C2-N20", "value_degrees": 118.0}
{"angle": "N3-C2-N20", "value_degrees": 125.4}
{"angle": "C2-N3-C4", "value_degrees": 115.4}
{"angle": "N3-C4-F5", "value_degrees": 116.2}
{"angle": "N3-C4-C6", "value_degrees": 125.1}
{"angle": "F5-C4-C6", "value_degrees": 118.7}
{"angle": "C4-C6-C7", "value_degrees": 115.0}
{"angle": "C6-C7-C8", "value_degrees": 122.5}
{"angle": "C6-C7-N20", "value_degrees": 121.6}
{"angle": "C8-C7-N20", "value_degrees": 115.9}
{"angle": "C7-C8-N9", "value_degrees": 110.5}
{"angle": "C7-C8-C10", "value_degrees": 111.2}
{"angle": "N9-C8-C10", "value_degrees": 108.8}